Molecules relaxed and distorted, computed positions (Å). Atoms in the order of the SMILES, hydrogens last

N#Cc1ccc(COC(=O)OCCCl)cc1:

580.6 kJ/mol higher:
atom  x (Å)   y (Å)   z (Å)
N1    -2.479  1.722   4.851
C2    -2.116  1.016   4.002
C3    -1.396  0.203   3.131
C4    -0.156  -0.567  3.394
C5    0.316   -1.010  2.228
C6    -0.338  -1.246  1.089
C7    0.337   -2.175  -0.057
O8    1.305   -1.415  -0.768
C9    0.795   -0.445  -1.677
O10   -0.186  -0.531  -1.955
O11   1.909   0.155   -2.202
C12   1.662   1.009   -3.277
C13   1.225   2.234   -2.710
Cl14  0.665   3.464   -4.031
C15   -1.566  -0.782  0.695
C16   -2.089  -0.022  1.840
H17   0.364   -0.282  4.253
H18   1.258   -1.606  2.278
H19   0.843   -2.960  0.294
H20   -0.379  -2.512  -0.858
H21   2.477   1.057   -3.784
H22   0.806   0.471   -4.053
H23   0.149   2.059   -2.288
H24   1.784   2.716   -1.843
H25   -2.160  -0.858  -0.152
H26   -2.948  0.590   1.611

Relaxed:
atom  x (Å)   y (Å)   z (Å)
N1    -2.477  1.650   4.886
C2    -2.005  1.000   4.052
C3    -1.421  0.196   3.016
C4    -0.165  -0.380  3.212
C5    0.394   -1.155  2.208
C6    -0.286  -1.358  1.006
C7    0.349   -2.178  -0.078
O8    1.356   -1.419  -0.780
C9    0.877   -0.601  -1.716
O10   -0.275  -0.502  -2.049
O11   1.901   0.083   -2.224
C12   1.548   1.004   -3.266
C13   1.000   2.279   -2.664
Cl14  0.687   3.438   -3.976
C15   -1.539  -0.776  0.819
C16   -2.111  -0.002  1.820
H17   0.358   -0.221  4.144
H18   1.367   -1.604  2.354
H19   0.897   -3.017  0.339
H20   -0.392  -2.533  -0.790
H21   2.474   1.197   -3.801
H22   0.820   0.552   -3.933
H23   0.061   2.095   -2.153
H24   1.717   2.731   -1.986
H25   -2.056  -0.921  -0.118
H26   -3.081  0.450   1.680

CC(=O)O[C@H](C=O)/C=C\[Si](C)(C)C:

Relaxed:
atom  x (Å)   y (Å)   z (Å)
C1    -0.414  0.829   -4.480
C2    0.225   0.471   -3.176
O3    1.359   0.711   -2.851
O4    -0.651  -0.177  -2.372
C5    -0.086  -0.675  -1.167
C6    0.790   -1.886  -1.460
O7    0.879   -2.401  -2.543
C8    -1.205  -1.084  -0.261
C9    -1.257  -0.813  1.050
Si10  -0.065  0.213   2.078
C11   -0.697  0.150   3.833
C12   -0.056  1.980   1.473
C13   1.664   -0.492  2.016
H14   -1.377  1.303   -4.310
H15   0.245   1.486   -5.036
H16   -0.585  -0.086  -5.044
H17   0.548   0.084   -0.706
H18   1.324   -2.279  -0.578
H19   -1.975  -1.675  -0.746
H20   -2.117  -1.224  1.573
H21   -0.716  -0.874  4.209
H22   -1.709  0.550   3.901
H23   -0.062  0.738   4.497
H24   0.618   2.584   2.084
H25   0.275   2.063   0.438
H26   -1.052  2.418   1.540
H27   1.670   -1.549  2.288
H28   2.310   0.036   2.719
H29   2.116   -0.396  1.027

171.6 kJ/mol higher:
atom  x (Å)   y (Å)   z (Å)
C1    -0.465  0.832   -4.501
C2    0.139   0.550   -3.150
O3    1.333   0.656   -2.874
O4    -0.584  -0.211  -2.326
C5    -0.026  -0.688  -1.162
C6    0.769   -1.863  -1.463
O7    0.895   -2.431  -2.499
C8    -1.159  -1.144  -0.284
C9    -1.289  -0.825  1.055
Si10  -0.087  0.249   2.058
C11   -0.676  0.093   3.825
C12   -0.024  2.002   1.522
C13   1.625   -0.577  2.038
H14   -1.372  1.312   -4.333
H15   0.231   1.479   -5.064
H16   -0.615  -0.048  -5.082
H17   0.530   0.015   -0.697
H18   1.453   -2.336  -0.570
H19   -1.952  -1.665  -0.760
H20   -2.024  -1.248  1.628
H21   -0.778  -0.892  4.303
H22   -1.653  0.560   3.890
H23   -0.081  0.682   4.492
H24   0.606   2.617   2.116
H25   0.322   1.968   0.434
H26   -1.008  2.448   1.562
H27   1.681   -1.500  2.276
H28   2.288   0.060   2.693
H29   2.059   -0.399  1.053

O=C(O)[C@H]1CCC[C@@H]1N[N+](=O)[O-]:

428.8 kJ/mol higher:
atom  x (Å)   y (Å)   z (Å)
O1    1.896   -0.779  -1.513
C2    0.625   -0.613  -1.707
O3    0.075   -0.919  -2.851
C4    -0.227  -0.369  -0.653
C5    -0.687  -1.704  0.211
C6    0.320   -1.429  1.410
C7    0.126   -0.078  1.642
C8    0.198   0.591   0.421
N9    -0.450  1.898   0.354
N10   -0.276  2.707   -0.546
O11   0.125   2.359   -1.605
O12   -0.428  3.998   -0.316
H13   0.736   -1.152  -3.507
H14   -1.340  0.104   -0.979
H15   -0.530  -2.531  -0.380
H16   -1.602  -1.455  0.507
H17   1.352   -1.707  1.112
H18   -0.056  -2.261  2.225
H19   1.048   0.308   2.438
H20   -0.838  0.197   2.235
H21   1.323   0.911   0.088
H22   -0.449  2.424   1.350

Relaxed:
atom  x (Å)   y (Å)   z (Å)
O1    1.777   -0.715  -1.604
C2    0.579   -0.673  -1.717
O3    -0.055  -0.990  -2.860
C4    -0.390  -0.350  -0.613
C5    -0.694  -1.637  0.197
C6    0.233   -1.541  1.406
C7    0.150   -0.061  1.765
C8    0.233   0.632   0.402
N9    -0.487  1.898   0.460
N10   -0.224  2.796   -0.557
O11   0.167   2.331   -1.614
O12   -0.454  3.969   -0.316
H13   0.632   -1.215  -3.499
H14   -1.291  0.065   -1.055
H15   -0.557  -2.542  -0.391
H16   -1.732  -1.609  0.525
H17   1.254   -1.798  1.119
H18   -0.067  -2.193  2.224
H19   0.930   0.274   2.446
H20   -0.821  0.149   2.220
H21   1.275   0.802   0.128
H22   -0.455  2.406   1.332

CC[C@H]1CC[C@@H]1S(C)(=O)=O:

Relaxed:
atom  x (Å)   y (Å)   z (Å)
C1    -1.393  -2.182  1.971
C2    -0.240  -1.289  1.534
C3    -0.587  -0.496  0.296
C4    -1.655  0.622   0.387
C5    -0.789  1.487   -0.555
C6    0.407   0.587   -0.188
S7    1.497   0.063   -1.475
C8    2.355   1.543   -1.922
O9    0.704   -0.340  -2.602
O10   2.444   -0.855  -0.908
H11   -1.652  -2.890  1.183
H12   -1.139  -2.751  2.863
H13   -2.282  -1.591  2.192
H14   0.651   -1.888  1.336
H15   0.017   -0.595  2.340
H16   -0.821  -1.160  -0.538
H17   -2.665  0.385   0.061
H18   -1.691  1.039   1.394
H19   -1.066  1.341   -1.597
H20   -0.696  2.548   -0.338
H21   1.019   0.975   0.627
H22   1.635   2.277   -2.271
H23   3.034   1.266   -2.726
H24   2.913   1.904   -1.063

34.0 kJ/mol higher:
atom  x (Å)   y (Å)   z (Å)
C1    -1.390  -2.198  1.997
C2    -0.248  -1.310  1.530
C3    -0.589  -0.458  0.303
C4    -1.655  0.613   0.405
C5    -0.792  1.518   -0.562
C6    0.396   0.642   -0.202
S7    1.507   0.083   -1.454
C8    2.355   1.527   -1.894
O9    0.681   -0.354  -2.571
O10   2.424   -0.865  -0.926
H11   -1.651  -2.894  1.207
H12   -1.169  -2.747  2.866
H13   -2.303  -1.570  2.185
H14   0.648   -1.875  1.315
H15   0.025   -0.599  2.326
H16   -0.808  -1.165  -0.533
H17   -2.647  0.391   0.082
H18   -1.683  1.071   1.367
H19   -1.050  1.344   -1.591
H20   -0.686  2.523   -0.333
H21   1.016   0.973   0.632
H22   1.668   2.302   -2.248
H23   3.025   1.274   -2.747
H24   2.929   1.940   -1.125

CC(=O)c1cc(N)[nH]n1:

Relaxed:
atom  x (Å)   y (Å)   z (Å)
C1    1.390   -0.355  -2.531
C2    0.046   -0.415  -1.861
O3    -0.967  -0.735  -2.451
C4    -0.017  -0.066  -0.425
C5    -1.159  -0.086  0.405
C6    -0.692  0.312   1.634
N7    -1.311  0.558   2.861
N8    0.638   0.540   1.483
N9    1.077   0.306   0.235
H10   1.274   -0.596  -3.582
H11   1.826   0.635   -2.408
H12   2.070   -1.060  -2.054
H13   -2.160  -0.365  0.130
H14   -2.312  0.465   2.792
H15   -0.972  -0.041  3.599
H16   1.269   0.904   2.173

186.4 kJ/mol higher:
atom  x (Å)   y (Å)   z (Å)
C1    1.320   -0.344  -2.494
C2    0.072   -0.479  -1.781
O3    -0.946  -0.681  -2.397
C4    -0.012  -0.085  -0.499
C5    -1.023  -0.191  0.375
C6    -0.665  0.236   1.584
N7    -1.260  0.534   2.807
N8    0.724   0.475   1.597
N9    1.025   0.365   0.266
H10   1.305   -0.674  -3.553
H11   1.765   0.692   -2.461
H12   2.018   -1.061  -2.105
H13   -2.113  -0.443  0.058
H14   -2.242  0.466   2.740
H15   -0.932  0.059   3.624
H16   1.325   0.888   2.263

CC/C(Cc1ccc([N+](=O)[O-])cc1)=N\O:

517.0 kJ/mol higher:
atom  x (Å)   y (Å)   z (Å)
C1    -1.912  -0.042  -1.694
C2    -2.253  -0.937  -0.552
C3    -1.053  -1.962  -0.088
C4    -0.221  -1.624  1.016
C5    0.578   -0.201  0.906
C6    1.443   -0.227  0.086
C7    2.143   1.088   -0.065
C8    1.782   2.117   0.588
N9    2.378   3.456   0.436
O10   2.155   4.287   1.214
O11   3.285   3.503   -0.324
C12   0.865   1.818   1.562
C13   0.146   0.811   1.733
N14   -0.713  -2.950  -0.855
O15   -1.464  -3.160  -1.929
H16   -1.087  0.689   -1.298
H17   -2.756  0.593   -1.847
H18   -1.492  -0.471  -2.608
H19   -2.484  -0.466  0.411
H20   -2.900  -1.712  -0.716
H21   0.498   -2.393  1.220
H22   -0.910  -1.733  1.980
H23   1.796   -0.929  -0.609
H24   2.900   1.184   -0.797
H25   0.573   2.824   2.207
H26   -0.776  0.747   2.414
H27   -0.882  -3.946  -2.366

Relaxed:
atom  x (Å)   y (Å)   z (Å)
C1    -1.793  -0.065  -1.653
C2    -2.162  -1.051  -0.542
C3    -1.015  -1.939  -0.158
C4    -0.219  -1.638  1.082
C5    0.489   -0.311  0.966
C6    1.529   -0.166  0.045
C7    2.177   1.049   -0.110
C8    1.767   2.120   0.671
N9    2.444   3.413   0.513
O10   2.088   4.332   1.236
O11   3.322   3.492   -0.335
C12   0.743   2.012   1.596
C13   0.105   0.785   1.735
N14   -0.621  -2.953  -0.831
O15   -1.413  -3.146  -1.977
H16   -0.982  0.592   -1.341
H17   -2.652  0.552   -1.909
H18   -1.477  -0.603  -2.544
H19   -2.490  -0.503  0.343
H20   -2.988  -1.678  -0.874
H21   0.503   -2.440  1.229
H22   -0.891  -1.619  1.942
H23   1.822   -1.014  -0.559
H24   2.982   1.179   -0.816
H25   0.460   2.871   2.183
H26   -0.696  0.680   2.454
H27   -1.037  -3.949  -2.345